Computed conformers of CN(C)C/C=C\F (gas phase, atoms numbered as in the SMILES, hydrogens last, ±0.004 eV)

conformer	shape	ΔE (eV)
1	C1-N2-C4-C5 -169°; N2-C4-C5-C6 -127°	0.000
2	C1-N2-C4-C5 65°; N2-C4-C5-C6 -103°	0.042
3	C1-N2-C4-C5 -64°; N2-C4-C5-C6 -112°	0.068
4	C1-N2-C4-C5 -67°; N2-C4-C5-C6 -21°	0.149
5	C1-N2-C4-C5 -67°; N2-C4-C5-C6 0°	0.202